Effects of one substituent, calculated (gas phase, 298.15 K, machine-learned potential, ±0.4 kcal/mol)

Bond dissociation enthalpy

substituent	molecule	product	bond dissociation enthalpy (kcal/mol)
aminomethyl	NCc1cc[nH]n1	NCC1=N[N]C=C1 + [H]	105.6
formyl	O=Cc1cc[nH]n1	O=CC1=N[N]C=C1 + [H]	111.6
tert-butyl	CC(C)(C)c1cc[nH]n1	CC(C)(C)C1=N[N]C=C1 + [H]	105.0
isopropyl	CC(C)c1cc[nH]n1	CC(C)C1=N[N]C=C1 + [H]	105.6
carbamoyl	NC(=O)c1cc[nH]n1	NC(=O)C1=N[N]C=C1 + [H]	109.0
methylsulfonyl	CS(=O)(=O)c1cc[nH]n1	CS(=O)(=O)C1=N[N]C=C1 + [H]	111.1
ethynyl	C#Cc1cc[nH]n1	C#CC1=N[N]C=C1 + [H]	104.4
methoxy	COc1cc[nH]n1	COC1=N[N]C=C1 + [H]	98.1
phenyl	c1ccc(-c2cc[nH]n2)cc1	C1=CC(c2ccccc2)=N[N]1 + [H]	101.2
mercapto	Sc1cc[nH]n1	SC1=N[N]C=C1 + [H]	98.8
cyano	N#Cc1cc[nH]n1	N#CC1=N[N]C=C1 + [H]	109.8
acetoxy	CC(=O)Oc1cc[nH]n1	CC(=O)OC1=N[N]C=C1 + [H]	103.0
carboxy	O=C(O)c1cc[nH]n1	O=C(O)C1=N[N]C=C1 + [H]	111.3
nitro	O=[N+]([O-])c1cc[nH]n1	O=[N+]([O-])C1=N[N]C=C1 + [H]	113.8
acetamido	CC(=O)Nc1cc[nH]n1	CC(=O)NC1=N[N]C=C1 + [H]	98.4
hydroxymethyl	OCc1cc[nH]n1	OCC1=N[N]C=C1 + [H]	106.8
bromo	Brc1cc[nH]n1	BrC1=N[N]C=C1 + [H]	105.5
vinyl	C=Cc1cc[nH]n1	C=CC1=N[N]C=C1 + [H]	101.3
trifluoromethyl	FC(F)(F)c1cc[nH]n1	FC(F)(F)C1=N[N]C=C1 + [H]	111.6
methoxycarbonyl	COC(=O)c1cc[nH]n1	COC(=O)C1=N[N]C=C1 + [H]	110.5

substituent	molecule	product	bond dissociation enthalpy (kcal/mol)
ethynyl	C#CCC(=N)OC	C#C[CH2] + CO[C]=N	83.4
2-furyl	COC(=N)Cc1ccco1	CO[C]=N + [CH2]c1ccco1	79.3
vinyl	C=CCC(=N)OC	[CH2]C=C + CO[C]=N	80.1
2-oxopropyl	COC(=N)CCC(C)=O	CO[C]=N + [CH2]CC(C)=O	94.6
ethyl	CCCC(=N)OC	[CH2]CC + CO[C]=N	94.4
phenoxy	COC(=N)COc1ccccc1	CO[C]=N + [CH2]Oc1ccccc1	91.8
4-(trifluoromethyl)phenyl	COC(=N)Cc1ccc(C(F)(F)F)cc1	CO[C]=N + [CH2]c1ccc(C(F)(F)F)cc1	82.6
acetamido	COC(=N)CNC(C)=O	CO[C]=N + [CH2]NC(C)=O	87.8
4-pyridyl	COC(=N)Cc1ccncc1	CO[C]=N + [CH2]c1ccncc1	83.3
chloro	COC(=N)CCl	CO[C]=N + [CH2]Cl	91.7
dimethylamino	COC(=N)CN(C)C	CO[C]=N + [CH2]N(C)C	87.1
methoxymethyl	COCCC(=N)OC	[CH2]COC + CO[C]=N	95.3
trifluoromethyl	COC(=N)CC(F)(F)F	CO[C]=N + [CH2]C(F)(F)F	94.4
phenyl	COC(=N)Cc1ccccc1	CO[C]=N + [CH2]c1ccccc1	83.1
H	COC(C)=N	CO[C]=N + [CH3]	95.3
aminomethyl	COC(=N)CCN	CO[C]=N + [CH2]CN	95.2
4-cyanophenyl	COC(=N)Cc1ccc(C#N)cc1	CO[C]=N + [CH2]c1ccc(C#N)cc1	81.7
methylsulfonyl	COC(=N)CS(C)(=O)=O	CO[C]=N + [CH2]S(C)(=O)=O	95.9
mercapto	COC(=N)CS	CO[C]=N + [CH2]S	88.1
cyclopropyl	COC(=N)CC1CC1	CO[C]=N + [CH2]C1CC1	92.3

Deprotonation enthalpy

substituent	molecule	product	deprotonation enthalpy (kcal/mol)
vinyl	C=Cc1cc2cccc(Cc3ccccc3)c2[nH]1	C=Cc1cc2cccc(Cc3ccccc3)c2[n-]1	344.2
mercapto	Sc1cc2cccc(Cc3ccccc3)c2[nH]1	Sc1cc2cccc(Cc3ccccc3)c2[n-]1	340.7
chloro	Clc1cc2cccc(Cc3ccccc3)c2[nH]1	Clc1cc2cccc(Cc3ccccc3)c2[n-]1	337.2
fluoro	Fc1cc2cccc(Cc3ccccc3)c2[nH]1	Fc1cc2cccc(Cc3ccccc3)c2[n-]1	336.6
methylthio	CSc1cc2cccc(Cc3ccccc3)c2[nH]1	CSc1cc2cccc(Cc3ccccc3)c2[n-]1	341.6
H	c1ccc(Cc2cccc3cc[nH]c23)cc1	c1ccc(Cc2cccc3cc[n-]c23)cc1	346.8
ethynyl	C#Cc1cc2cccc(Cc3ccccc3)c2[nH]1	C#Cc1cc2cccc(Cc3ccccc3)c2[n-]1	341.3
formyl	O=Cc1cc2cccc(Cc3ccccc3)c2[nH]1	O=Cc1cc2cccc(Cc3ccccc3)c2[n-]1	338.2
aminomethyl	NCc1cc2cccc(Cc3ccccc3)c2[nH]1	NCc1cc2cccc(Cc3ccccc3)c2[n-]1	344.6
ethyl	CCc1cc2cccc(Cc3ccccc3)c2[nH]1	CCc1cc2cccc(Cc3ccccc3)c2[n-]1	346.6
cyano	N#Cc1cc2cccc(Cc3ccccc3)c2[nH]1	N#Cc1cc2cccc(Cc3ccccc3)c2[n-]1	331.9
hydroxymethyl	OCc1cc2cccc(Cc3ccccc3)c2[nH]1	OCc1cc2cccc(Cc3ccccc3)c2[n-]1	340.4
amino	Nc1cc2cccc(Cc3ccccc3)c2[nH]1	Nc1cc2cccc(Cc3ccccc3)c2[n-]1	344.3
hydroxy	Oc1cc2cccc(Cc3ccccc3)c2[nH]1	Oc1cc2cccc(Cc3ccccc3)c2[n-]1	339.5
methyl	Cc1cc2cccc(Cc3ccccc3)c2[nH]1	Cc1cc2cccc(Cc3ccccc3)c2[n-]1	347.2
bromo	Brc1cc2cccc(Cc3ccccc3)c2[nH]1	Brc1cc2cccc(Cc3ccccc3)c2[n-]1	336.7
methoxy	COc1cc2cccc(Cc3ccccc3)c2[nH]1	COc1cc2cccc(Cc3ccccc3)c2[n-]1	342.5